Conformers of CN[C@@H]1CCN(C(=O)O)C[C@@H]1F, computed (gas phase, atoms numbered as in the SMILES, hydrogens last, machine-learned potential, ±0.4 kJ/mol)

conformer: shape | energy above the lowest (kJ/mol)
- 1: C1-N2-C3-C4 61°; C5-N6-C7-O8 7°; N6-C7-O9-H22 -179° | 0.00
- 2: C1-N2-C3-C4 -174°; C5-N6-C7-O8 -179°; N6-C7-O9-H22 179° | 5.95
- 3: C1-N2-C3-C4 -64°; C5-N6-C7-O8 -177°; N6-C7-O9-H22 179° | 8.16
- 4: C1-N2-C3-C4 -69°; C5-N6-C7-O8 2°; N6-C7-O9-H22 -179° | 9.41
- 5: C1-N2-C3-C4 77°; C5-N6-C7-O8 172°; N6-C7-O9-H22 -178° | 12.69